# Enthalpies of isomers (calculated, gas phase, 298.15 K)

## C11H15N5O3 (±0.8 kcal/mol)

isomer,relative enthalpy (kcal/mol)
C[C@@](CCO)(COCc1nnno1)c1cccnn1,86.0
N#C[C@@H]1CC[C@@H](N)N[C@@H]1Oc1cnc(CO)c(O)n1,4.7
CC(=O)Nc1nccnc1C(=O)OC1CNCNC1,0.0
O=C(C/C(=N\O)c1cnc(CO)nn1)[C@@H]1CCCN1,70.9
NN[C@@H]1N[C@H](CC(=O)c2ccncn2)C[C@H]1C(=O)O,15.7
CN(C)[C@@](Cc1cnoc1O)(NO)c1ccncn1,79.9
NC(=O)[C@@H]1N[C@](/C=C/c2ccnnc2)(NO)CCO1,65.7
C=Cn1cnc([C@@](N)(CO)[C@@](O)(C#CC)/C=N/O)n1,99.4

## C6H10N2O3 (±0.5 kcal/mol)

isomer,relative enthalpy (kcal/mol)
CN(C)[C@@H]1NC(=O)[C@H]1C(=O)O,21.1
CC(=O)NCC(=N)CC(=O)O,0.0
CC/C=N/OC(=O)CC(N)=O,34.8
N#C[C@@](O)(CCCO)C(N)=O,14.8
CC(C)C[C@@](O)(C#N)[N+](=O)[O-],87.9

## C11H19ClF4OSi (±0.3 kcal/mol)

isomer,relative enthalpy (kcal/mol)
CO[C@@H](Cl)[Si](C)(C)[C@@]1(F)CCCC[C@@H]1C(F)(F)F,0.0
CO[C@@H](Cl)[Si](C)(C)[C@]1(F)CCCC[C@@H]1C(F)(F)F,0.7
CO[C@@H](Cl)[Si](C)(C)[C@@]1(F)CCCC[C@H]1C(F)(F)F,0.6
CO[C@@H](Cl)[Si](C)(C)[C@]1(F)CCCC[C@H]1C(F)(F)F,0.2

## C15H12N2O (±0.8 kcal/mol)

isomer,relative enthalpy (kcal/mol)
N#CCNC(=O)c1cccc(-c2ccccc2)c1,1.2
N#Cc1cccc(C(=O)NCc2ccccc2)c1,0.0

## C9H13FN4O3S (±0.3 kcal/mol)

isomer,relative enthalpy (kcal/mol)
C=Cc1ccc([C@@](F)(/C=N\O)S(N)(=O)=O)n1CN,4.7
C=Cc1ccc([C@@](F)(/C=N/O)S(N)(=O)=O)n1CN,0.0

## C7H12O (±0.18 kcal/mol)

isomer,relative enthalpy (kcal/mol)
OC[C@@H]1[C@H]2CCC[C@@H]12,0.0
OC[C@H]1[C@H]2CCC[C@@H]12,4.4

## C9H15N2PS (±0.2 kcal/mol)

isomer,relative enthalpy (kcal/mol)
CN(C)[C@@H]1c2csnc2[C@H]1P(C)C,0.0
CN(C)[C@@H]1c2csnc2[C@@H]1P(C)C,0.4

## C14H18N5P (±0.3 kcal/mol)

isomer,relative enthalpy (kcal/mol)
Cc1cc2ccccc2n1[P@@](C)C[C@H](C)c1nn[nH]n1,0.9
Cc1cc2ccccc2n1[P@@](C)C[C@@H](C)c1nn[nH]n1,0.0